# Geometry, computed (gas phase, Å, at the energy minimum)

24
C7H12F3NO
H 0.7392 -0.6925 1.4584
H -1.3251 -1.2219 -0.6635
C 0.6175 2.2319 0.1233
C 0.1301 1.8478 1.5115
H -1.2611 0.6252 2.5714
H 1.4201 2.9627 0.2233
H -0.2035 2.7203 -0.4243
F -0.9534 -3.5877 -0.9160
C -0.3010 -0.6395 1.1374
C 0.1467 -2.9741 -1.3799
H 1.7600 1.4168 -1.3460
F -0.1742 -2.5213 -2.6050
C -0.3280 -0.9030 -0.3559
H -0.8099 0.8786 -1.4224
H 0.4285 -0.1151 -2.1783
C -0.8897 0.7113 1.5499
H -0.8322 -1.4564 1.6260
C 0.0890 0.2783 -1.2224
H 0.9923 1.5547 2.1144
O 0.5850 -2.0167 -0.5687
H -1.7594 0.9569 0.9326
H -0.3007 2.7374 1.9765
F 1.0949 -3.8849 -1.5166
N 1.1350 1.0915 -0.6256
SMILES: FC(F)(F)O[C@H]1CCCCNC1

19
C7H11N
N 1.7817 0.7764 -1.1423
C 0.7811 -0.8790 0.4591
H 1.5715 -0.8304 1.1984
C -1.5763 0.2471 0.0898
H -0.1691 -2.5994 1.5347
C -0.2747 -1.9257 0.6983
H 0.4112 -0.6997 -1.6436
H -0.6169 -0.1807 2.0047
H -1.5472 -0.1468 -0.9265
C -0.5780 -0.4774 0.9653
H 1.1136 1.4676 -0.8237
H -0.7290 -2.3624 -0.1814
C -1.1329 2.8790 0.0228
H 2.0018 -1.2835 -1.2399
H -0.9572 3.9257 -0.0029
H -2.5852 0.0621 0.4624
C -1.3450 1.6922 0.0477
C 1.2375 -0.5630 -0.9444
H 2.6129 0.8979 -0.5785
SMILES: C#CC[C@H]1C[C@H]1CN

19
C7H11N
C -0.1761 -1.7416 -0.8489
C 1.7452 1.5336 -0.5205
H 1.9981 3.5973 0.3831
C 1.8739 2.6309 -0.0380
H -0.6324 0.3493 -1.3960
H -1.3764 1.4463 1.0548
H -1.0923 -2.0938 -1.3004
H 0.4999 -1.0008 1.1192
C -0.2928 -0.8901 0.3874
C 1.5374 0.2040 -1.0960
H -1.9644 -1.3501 1.6469
H 0.6590 -2.4229 -0.9245
N -1.7394 0.7128 1.6522
C 0.1147 -0.2680 -0.9121
H 2.2167 -0.5041 -0.6167
C -1.6501 -0.5669 0.9555
H -2.3780 -0.5617 0.1408
H -1.1417 0.7016 2.4685
H 1.7988 0.2242 -2.1553
SMILES: C#CC[C@H]1C[C@@H]1CN